Computed geometry and vibrations (gas phase, Å, at the energy minimum):

CSC/C(=N\O)C(C)(C)C, C7H15NOS

25
C7H15NOS
S 2.3759 0.0461 0.9435
C -0.8227 0.7528 -0.2882
H 0.7226 2.2656 0.0056
C 1.9384 -1.5002 1.7541
H -2.6183 -0.3053 -0.9024
H 0.8576 -1.6156 1.8126
H -0.3033 0.8090 1.8253
C 1.6054 -0.2286 -0.6766
C -2.0999 0.6248 -1.1203
C 0.1190 -0.4135 -0.5900
C -1.1908 0.7167 1.2003
N -0.4479 -1.5553 -0.7108
H 2.3481 -1.4476 2.7601
H 0.1172 2.1626 -1.6590
H 1.8449 0.6620 -1.2530
H -1.8636 1.5438 1.4323
C -0.1622 2.0939 -0.6066
H 2.3691 -2.3472 1.2271
H -0.1201 -3.3534 -1.0373
H -0.8717 2.8949 -0.3994
H 2.0663 -1.0885 -1.1511
H -2.7639 1.4599 -0.8937
H -1.8727 0.6456 -2.1865
O 0.4689 -2.6043 -0.9260
H -1.6963 -0.2183 1.4402

Harmonic vibrations (cm^-1): 49, 74, 94, 148, 183, 192, 225, 246, 269, 290, 319, 324, 346, 367, 386, 401, 432, 476, 564, 625, 728, 729, 790, 860, 894, 949, 951, 960, 968, 984, 1014, 1055, 1056, 1143, 1220, 1244, 1261, 1274, 1313, 1362, 1391, 1396, 1403, 1429, 1468, 1474, 1484, 1487, 1497, 1499, 1508, 1515, 1532, 1677, 3028, 3031, 3036, 3046, 3094, 3104, 3106, 3110, 3117, 3122, 3136, 3139, 3150, 3157, 3844
Zero-point energy: 567 kJ/mol
Entropy at 298.15 K (vibrations below 60 cm^-1 counted as 60): 456.2 J/(mol K)
Rotational constants (GHz): 1.424, 0.917, 0.713

CSC/C(=N\O)C(F)F, C4H7F2NOS

16
C4H7F2NOS
C 1.7920 -0.6461 1.1124
C -1.4913 1.7065 -0.4123
H -1.3288 -1.2215 -0.2540
F 1.6397 0.3174 2.0497
O 0.0635 -0.5150 -2.0224
H 0.5358 -0.4398 -2.8549
H 2.7629 -0.5347 0.6369
H -2.0625 1.2068 -1.1902
H -0.4746 1.8828 -0.7554
N 1.0984 -0.4835 -1.0909
C 0.6770 -0.6129 0.1097
F 1.7579 -1.8379 1.7706
C -0.7398 -0.7870 0.5490
H -1.9570 2.6602 -0.1752
H -0.7679 -1.4506 1.4118
S -1.5054 0.7556 1.1152

Harmonic vibrations (cm^-1): 27, 57, 101, 147, 185, 204, 232, 268, 336, 391, 403, 460, 588, 624, 681, 728, 787, 866, 893, 981, 985, 1018, 1095, 1152, 1181, 1267, 1327, 1363, 1368, 1380, 1453, 1466, 1475, 1487, 1706, 3049, 3081, 3132, 3141, 3145, 3150, 3836
Zero-point energy: 306 kJ/mol
Entropy at 298.15 K (vibrations below 60 cm^-1 counted as 60): 419.8 J/(mol K)
Rotational constants (GHz): 1.691, 1.075, 0.789

CSC/C(=N/O)Oc1ccccc1, C9H11NO2S

24
C9H11NO2S
O 0.0296 -1.4869 0.2582
C -1.1356 -1.1768 -0.3634
C 2.3641 -1.1543 0.1702
H -4.1079 0.9892 0.0668
C 3.4697 -0.3133 0.1973
N -1.2762 -0.8010 -1.5763
C 3.3027 1.0661 0.2631
H 4.1644 1.7176 0.2774
H -2.4144 1.3703 -0.3140
C 2.0204 1.6014 0.3138
H 2.4689 -2.2273 0.1073
C -3.1383 1.2442 0.4889
H -3.2220 2.1725 1.0486
H -2.2369 -2.2807 1.0639
H -0.3159 -0.4284 -3.1188
O -0.0482 -0.7038 -2.2397
C 0.9058 0.7707 0.2978
S -2.5941 -0.0221 1.6477
H -3.2293 -1.4708 -0.1672
H 1.8825 2.6716 0.3748
H 4.4626 -0.7383 0.1607
C -2.3532 -1.3764 0.4694
H -0.0940 1.1763 0.3585
C 1.0952 -0.6000 0.2151

Harmonic vibrations (cm^-1): 27, 48, 64, 94, 116, 144, 169, 223, 245, 310, 337, 341, 389, 416, 420, 497, 521, 622, 645, 696, 702, 727, 760, 769, 815, 832, 876, 908, 948, 977, 982, 988, 998, 1020, 1028, 1044, 1096, 1170, 1179, 1187, 1247, 1257, 1314, 1330, 1350, 1361, 1404, 1453, 1473, 1492, 1493, 1529, 1643, 1650, 1708, 3042, 3078, 3130, 3144, 3148, 3185, 3193, 3204, 3210, 3215, 3844
Zero-point energy: 493 kJ/mol
Entropy at 298.15 K (vibrations below 60 cm^-1 counted as 60): 477.8 J/(mol K)
Rotational constants (GHz): 1.216, 0.456, 0.410

CSC/C(=N\O)Oc1ccccc1, C9H11NO2S

24
C9H11NO2S
H 1.6279 0.0545 -2.9743
C 1.4413 -0.6620 -2.1805
H -1.2819 0.8183 4.5734
H -1.8271 -1.6324 -3.6587
H -1.4630 -0.3557 -2.4811
C -1.4879 -0.2620 2.7301
C -1.0638 -0.9438 -3.3043
C -0.7998 0.5181 3.6543
H -2.5038 -0.5707 2.9311
H 2.3661 -1.1702 -1.9158
C 1.1351 0.5237 2.2149
H -0.1476 2.6056 -1.9754
C -0.8717 -0.6525 1.5472
O 0.2545 1.7609 -2.1866
O 1.0742 -0.7006 0.1567
S 0.3189 -1.9603 -2.7584
N 0.3285 1.1613 -0.9078
C 0.9074 0.0262 -0.9728
H -1.3815 -1.2617 0.8143
H 2.1503 0.8166 1.9905
C 0.5098 0.9076 3.3963
H -0.7647 -0.2837 -4.1142
H 1.0466 1.5122 4.1133
C 0.4321 -0.2497 1.3076

Harmonic vibrations (cm^-1): 18, 27, 58, 78, 98, 157, 192, 227, 262, 276, 341, 345, 369, 418, 432, 494, 585, 593, 624, 666, 703, 724, 762, 783, 815, 842, 888, 898, 924, 981, 983, 1002, 1008, 1021, 1029, 1043, 1090, 1171, 1173, 1183, 1244, 1265, 1318, 1329, 1344, 1364, 1418, 1458, 1474, 1487, 1489, 1529, 1645, 1646, 1714, 3048, 3090, 3140, 3148, 3159, 3185, 3193, 3202, 3209, 3214, 3851
Zero-point energy: 493 kJ/mol
Entropy at 298.15 K (vibrations below 60 cm^-1 counted as 60): 480.1 J/(mol K)
Rotational constants (GHz): 1.419, 0.384, 0.363

CSC/C(=N/O)[N+](=O)[O-], C3H6N2O3S

15
C3H6N2O3S
C -0.2647 -0.5277 -0.6663
C 0.5314 1.6044 1.4479
H 1.9970 -1.2019 -2.4618
S -1.1712 1.0198 1.4087
O 0.5627 -1.9981 0.9032
N 0.6073 -0.3622 -1.5736
H -2.2687 0.1215 -0.4670
O -1.3187 -2.4747 -0.0905
H 0.6963 2.0022 2.4460
O 1.4261 -1.4678 -1.7368
H 0.6838 2.3965 0.7182
H 1.2281 0.7878 1.2717
C -1.2633 0.5164 -0.3240
H -1.1091 1.3623 -0.9905
N -0.3369 -1.7785 0.1149

Harmonic vibrations (cm^-1): 47, 60, 79, 126, 177, 211, 229, 286, 322, 355, 421, 534, 571, 649, 723, 777, 795, 868, 882, 983, 1002, 1030, 1164, 1244, 1273, 1364, 1400, 1421, 1451, 1477, 1489, 1612, 1718, 3046, 3071, 3134, 3138, 3152, 3836
Zero-point energy: 276 kJ/mol
Entropy at 298.15 K (vibrations below 60 cm^-1 counted as 60): 420.0 J/(mol K)
Rotational constants (GHz): 2.030, 1.042, 0.905